**Conformers, calculated (isolated molecules, atoms numbered as in the SMILES, hydrogens last, machine-learned potential, ±0.1 kcal/mol)**

CC(=O)N[C@H]1C=C[C@@H](C(=O)O)C=C1:

| conformer | shape | relative energy (kcal/mol) |
| --- | --- | --- |
| 1 | C1-C2-N4-C5 -176°; C2-N4-C5-C6 88°; C7-C8-C9-O10 109°; C8-C9-O11-H22 178° | 0.00 |
| 2 | C1-C2-N4-C5 -174°; C2-N4-C5-C6 86°; C7-C8-C9-O10 102°; C8-C9-O11-H22 177° | 0.05 |
| 3 | C1-C2-N4-C5 -173°; C2-N4-C5-C6 85°; C7-C8-C9-O10 97°; C8-C9-O11-H22 177° | 0.09 |
| 4 | C1-C2-N4-C5 -175°; C2-N4-C5-C6 96°; C7-C8-C9-O10 9°; C8-C9-O11-H22 -179° | 0.14 |
| 5 | C1-C2-N4-C5 177°; C2-N4-C5-C6 156°; C7-C8-C9-O10 -85°; C8-C9-O11-H22 6° | 3.34 |

CO[C@@](C)(O)CN:

| conformer | shape | relative energy (kcal/mol) |
| --- | --- | --- |
| 1 | C1-O2-C3-C4 -63°; O2-C3-O5-H14 77°; O2-C3-C6-N7 -67°; C3-C6-N7-H17 74°; hydrogen bond O5-H···N7 2.11 Å | 0.00 |
| 2 | C1-O2-C3-C4 -56°; O2-C3-O5-H14 60°; O2-C3-C6-N7 -61°; C3-C6-N7-H17 49° | 3.12 |
| 3 | C1-O2-C3-C4 -53°; O2-C3-O5-H14 55°; O2-C3-C6-N7 -176°; C3-C6-N7-H17 -71° | 3.84 |
| 4 | C1-O2-C3-C4 180°; O2-C3-O5-H14 -65°; O2-C3-C6-N7 53°; C3-C6-N7-H17 -45° | 3.85 |

CCOc1cnnnc1SC[C@@H]1CCSCNC[C@@H]1C(F)(F)F:

| conformer | shape | relative energy (kcal/mol) |
| --- | --- | --- |
| 1 | C1-C2-O3-C4 78°; C2-O3-C4-C5 5°; N8-C9-S10-C11 3°; C9-S10-C11-C12 77°; S10-C11-C12-C13 -165° | 0.00 |
| 2 | C1-C2-O3-C4 -180°; C2-O3-C4-C5 0°; N8-C9-S10-C11 -1°; C9-S10-C11-C12 127°; S10-C11-C12-C13 -58° | 2.79 |
| 3 | C1-C2-O3-C4 -180°; C2-O3-C4-C5 1°; N8-C9-S10-C11 -2°; C9-S10-C11-C12 -75°; S10-C11-C12-C13 -46° | 3.53 |
| 4 | C1-C2-O3-C4 171°; C2-O3-C4-C5 96°; N8-C9-S10-C11 -4°; C9-S10-C11-C12 -176°; S10-C11-C12-C13 -171° | 4.43 |
| 5 | C1-C2-O3-C4 78°; C2-O3-C4-C5 4°; N8-C9-S10-C11 -3°; C9-S10-C11-C12 -171°; S10-C11-C12-C13 53° | 5.21 |